Computed conformers of NC/C=C/C=C\C=C/c1ccc(F)cc1 (gas phase, atoms numbered as in the SMILES, hydrogens last, from a machine-learned potential, ±0.4 kJ/mol)

conformer  shape                                                                                        ΔE (kJ/mol)
1          H16-N1-C2-C3 -66°; N1-C2-C3-C4 125°; C3-C4-C5-C6 -179°; C5-C6-C7-C8 -172°; C7-C8-C9-C10 38°  0.0
2          H16-N1-C2-C3 -51°; N1-C2-C3-C4 117°; C3-C4-C5-C6 179°; C5-C6-C7-C8 173°; C7-C8-C9-C10 144°   0.3
3          H16-N1-C2-C3 -66°; N1-C2-C3-C4 118°; C3-C4-C5-C6 167°; C5-C6-C7-C8 -47°; C7-C8-C9-C10 142°   6.9
4          H16-N1-C2-C3 -53°; N1-C2-C3-C4 117°; C3-C4-C5-C6 -173°; C5-C6-C7-C8 49°; C7-C8-C9-C10 36°    10.6
5          H16-N1-C2-C3 -69°; N1-C2-C3-C4 -5°; C3-C4-C5-C6 37°; C5-C6-C7-C8 -167°; C7-C8-C9-C10 35°     12.0